Reaction enthalpies from bond strengths, calculated (gas phase, 298.15 K, bond dissociation enthalpies in kcal/mol, ±0.6 kcal/mol)

CC(=O)c1ccc(-c2ccccc2)[nH]1 + CCl -> Cc1ccccc1 + CC(=O)c1ccc(Cl)[nH]1: ΔH 5.9 kcal/mol
  broken: C-C in CC(=O)c1ccc(-c2ccccc2)[nH]1 126.4, C-Cl in CCl 83.6
  formed: C-C in Cc1ccccc1 103.0, C-Cl in CC(=O)c1ccc(Cl)[nH]1 101.1

CC(=O)c1ccc(C(=O)O)[nH]1 + BrBr -> CC(=O)c1ccc(Br)[nH]1 + O=C(O)Br: ΔH 5.9 kcal/mol
  broken: C-C in CC(=O)c1ccc(C(=O)O)[nH]1 115.1, Br-Br in BrBr 46.0
  formed: C-Br in CC(=O)c1ccc(Br)[nH]1 86.4, C-Br in O=C(O)Br 68.8

CC(=O)c1ccc(C(F)(F)F)[nH]1 + Cl -> FC(F)(F)c1ccc(Cl)[nH]1 + CC=O: ΔH 22.2 kcal/mol
  broken: C-C in CC(=O)c1ccc(C(F)(F)F)[nH]1 109.2, Cl-H in Cl 103.0
  formed: C-Cl in FC(F)(F)c1ccc(Cl)[nH]1 100.9, C-H in CC=O 89.1

CC(=O)c1ccc([N+](=O)[O-])[nH]1 + [H][H] -> O=[N+]([O-])c1ccc[nH]1 + CC=O: ΔH 3.0 kcal/mol
  broken: C-C in CC(=O)c1ccc([N+](=O)[O-])[nH]1 108.3, H-H in [H][H] 104.1
  formed: C-H in O=[N+]([O-])c1ccc[nH]1 120.3, C-H in CC=O 89.1

CC(C)(C)c1ccc(C(N)=O)[nH]1 + CCl -> C + CC(C)(C)c1cc(Cl)c(C(N)=O)[nH]1: ΔH -4.8 kcal/mol
  broken: H-C in CC(C)(C)c1ccc(C(N)=O)[nH]1 118.5, C-Cl in CCl 83.6
  formed: H-C in C 104.7, C-Cl in CC(C)(C)c1cc(Cl)c(C(N)=O)[nH]1 102.2